Computed positions (Å), displacements from the relaxed shape (Å), forces (eV/Å, ±0.009) and work on the way back, half of force times distance (eV), a distorted molecule. Atoms in the order of the SMILES, hydrogens last

C=C(/C=C/F)CCl

| atom | x (Å) | y (Å) | z (Å) | dx (Å) | dy (Å) | dz (Å) | Fx (eV/Å) | Fy (eV/Å) | Fz (eV/Å) | work (eV) |
| --- | --- | --- | --- | --- | --- | --- | --- | --- | --- | --- |
| C1 | 0.456 | -1.473 | 1.001 | 0.051 | 0.095 | 0.013 | -2.416 | -5.882 | -0.114 | 0.342 |
| C2 | 0.046 | -0.493 | 0.274 | 0.000 | 0.000 | 0.000 | -0.269 | 2.824 | -1.260 | 0.000 |
| C3 | 0.728 | 0.784 | 0.453 | 0.000 | 0.000 | 0.000 | -0.118 | 0.551 | -0.313 | 0.000 |
| C4 | 0.443 | 1.886 | -0.235 | 0.000 | 0.000 | 0.000 | 0.056 | -0.064 | 0.075 | 0.000 |
| F5 | 1.104 | 3.027 | -0.002 | 0.000 | 0.000 | 0.000 | 0.023 | 0.071 | -0.001 | 0.000 |
| C6 | -1.096 | -0.595 | -0.687 | 0.000 | 0.000 | 0.000 | 0.043 | -0.156 | 0.057 | 0.000 |
| Cl7 | -0.555 | -0.488 | -2.398 | 0.000 | 0.000 | 0.000 | 0.006 | -0.007 | 0.061 | 0.000 |
| H8 | -0.098 | -2.516 | 0.864 | 0.000 | 0.000 | 0.000 | 1.231 | 2.200 | 0.350 | 0.000 |
| H9 | 1.210 | -1.516 | 1.708 | 0.000 | 0.000 | 0.000 | 1.404 | 0.488 | 1.110 | 0.000 |
| H10 | 1.516 | 0.832 | 1.192 | 0.000 | 0.000 | 0.000 | 0.006 | 0.001 | 0.007 | 0.000 |
| H11 | -0.288 | 1.986 | -1.022 | 0.000 | 0.000 | 0.000 | -0.012 | 0.001 | -0.009 | 0.000 |
| H12 | -1.815 | 0.209 | -0.548 | 0.000 | 0.000 | 0.000 | 0.036 | -0.001 | 0.022 | 0.000 |
| H13 | -1.600 | -1.550 | -0.586 | 0.000 | 0.000 | 0.000 | 0.010 | -0.025 | 0.015 | 0.000 |

Sum of the work: 0.342 eV. Energy above the relaxed shape: 0.361 eV